# Calculated enthalpies of isomers (isolated molecules, 298.15 K)

## C6H11NO (±0.18 kcal/mol)

isomer,relative enthalpy (kcal/mol)
C/N=C\C=C/COC,5.9
C/N=C\C=C\COC,4.0
C/N=C/C=C\COC,2.1
C/N=C/C=C/COC,0.0

## C4H10OS3 (±0.4 kcal/mol)

isomer,relative enthalpy (kcal/mol)
COCCSSCS,0.3
COCSSCSC,0.0

## C13H18ClN5O2 (±0.9 kcal/mol)

isomer,relative enthalpy (kcal/mol)
COc1cccc(C[C@@H](O)CN)c1CNc1n[nH]nc1Cl,8.5
COCOc1ccc(Cl)cc1CNc1n[nH]c(N(C)C)n1,0.0